**Geometry, computed (gas phase, Å, at the energy minimum)**

FC(F)(F)O[C@H](c1cncnn1)[C@@]12CCC[C@H]1NCC[C@H]2Cl, C13H16ClF3N4O:

Rotational constants (GHz): 0.306, 0.282, 0.225

38
FC(F)(F)O[C@H](c1cncnn1)[C@@]12CCC[C@H]1NCC[C@H]2Cl C13H16ClF3N4O
H 0.952 -0.735 -2.076
Cl -0.598 2.546 2.126
C -0.028 1.058 -0.150
H -1.952 0.034 1.754
H 0.023 0.020 -3.369
H 2.329 1.170 -2.253
C -1.165 1.703 0.648
H 1.768 2.326 -0.251
C 0.395 0.157 -2.355
H -0.981 -4.428 2.468
H -3.313 0.668 -0.905
H -1.563 2.499 0.019
H 1.070 2.118 -3.024
C -0.726 0.438 -1.371
N -0.195 -1.286 2.395
C 0.358 -2.391 0.372
H -3.122 1.288 1.402
H 0.790 -2.362 -0.618
F 3.414 1.049 1.297
H 0.338 2.993 -1.009
H 1.065 0.662 1.632
H -1.967 -1.119 -1.791
C -2.286 0.726 0.987
H -3.445 -0.821 0.042
F 4.199 -0.457 -0.029
C 0.898 2.071 -0.850
O 2.066 -0.169 0.011
C 0.282 -1.234 1.166
N -0.669 -2.452 2.857
C -0.594 -3.504 2.062
C 3.180 -0.150 0.756
C -2.760 -0.029 -0.257
N -1.628 -0.622 -0.977
C 1.273 1.422 -2.212
N -0.080 -3.547 0.820
F 3.144 -1.025 1.764
C 0.831 0.104 0.725
H -1.302 1.277 -1.809

CC(=O)[C@](N)(C#N)CC#N, C6H7N3O:

Rotational constants (GHz): 1.451, 1.290, 1.103

17
CC(=O)[C@](N)(C#N)CC#N C6H7N3O
H -1.812 -1.044 -0.711
C 0.710 -0.058 -0.849
C 2.013 -0.315 -0.162
H 1.860 -0.958 0.705
N -0.259 -2.636 1.521
N -1.263 1.479 -0.783
C -0.810 -1.784 0.967
H -1.280 1.172 -1.751
C -0.497 0.498 -0.030
C -1.453 -0.684 0.253
H -2.301 -0.312 0.823
O 0.508 -0.272 -2.019
C -0.056 1.101 1.234
H 2.421 0.626 0.208
H 2.704 -0.777 -0.860
N 0.312 1.584 2.217
H -0.798 2.378 -0.763